# Computed acidities (isolated molecules, 298.15 K, ±0.017 eV)

## CPCC#N

ion formed: atom, deprotonation enthalpy (eV)
CP[CH-]C#N: C, 15.461

## CPCC(=O)O

CPCC(=O)[O-]: O, 14.813
CP[CH-]C(=O)O: C, 15.425

## CPCCCO

CPCCC[O-]: O, 16.051

## CPCN

CPC[NH-]: N, 16.757

## CPCO

CPC[O-]: O, 15.883